Electron affinities of radicals, calculated (isolated molecules, 298.15 K, ±0.4 kcal/mol)

| radical | anion | electron affinity (kcal/mol) |
| --- | --- | --- |
| [CH2]C(=O)NCPF | [CH2-]C(=O)NCPF | 41.0 |
| CC(=O)[N]CPF | CC(=O)[N-]CPF | 66.1 |